Computed enthalpies of homolysis of COc1ccc(C=CC=CS(C)(=O)=O)cc1 (gas phase, 298.15 K, machine-learned potential, ±0.6 kcal/mol)

bond	radicals formed	enthalpy of homolysis (kcal/mol)
C-C	COc1cc[c]cc1 + [CH]=CC=CS(C)(=O)=O	120.7
C-C	[CH]=Cc1ccc(OC)cc1 + [CH]=CS(C)(=O)=O	119.0
C-H	COc1[c]cc(C=CC=CS(C)(=O)=O)cc1 + hydrogen atom, [H]	114.7
C-H	COc1ccc(C=CC=[C]S(C)(=O)=O)cc1 + hydrogen atom, [H]	112.3
C-H	COc1c[c]c(C=CC=CS(C)(=O)=O)cc1 + hydrogen atom, [H]	112.1
C-H	COc1ccc(C=[C]C=CS(C)(=O)=O)cc1 + hydrogen atom, [H]	110.4
C-H	COc1ccc([C]=CC=CS(C)(=O)=O)cc1 + hydrogen atom, [H]	106.0
C-H	[CH2]S(=O)(=O)C=CC=Cc1ccc(OC)cc1 + hydrogen atom, [H]	103.6
C-O	methoxy radical, C[O] + CS(=O)(=O)C=CC=Cc1cc[c]cc1	102.8
C-H	COc1ccc(C=C[C]=CS(C)(=O)=O)cc1 + hydrogen atom, [H]	99.7
C-H	[CH2]Oc1ccc(C=CC=CS(C)(=O)=O)cc1 + hydrogen atom, [H]	98.0
C-S	[CH]=CC=Cc1ccc(OC)cc1 + C[S](=O)=O	83.8
C-S	COc1ccc(C=CC=C[S](=O)=O)cc1 + methyl radical, [CH3]	71.4
C-O	methyl radical, [CH3] + CS(=O)(=O)C=CC=Cc1ccc([O])cc1	61.9